## Bonds broken and formed (computed, isolated molecules, 298.15 K, bond dissociation enthalpies in kJ/mol, from a machine-learned potential, ±1.9 kJ/mol)

COCC(C)=C=O + hydrogen bromide, Br -> CC(Br)=C=O + dimethyl ether, COC; broken C-C in COCC(C)=C=O 364, Br-H in hydrogen bromide, Br 365; formed C-Br in CC(Br)=C=O 271, C-H in dimethyl ether, COC 402; ΔH 729 - 673 = 56 kJ/mol